## Computed geometry and vibrations of NC[C@]1(C[C@H](O)Cc2ccccc2)C[C@@H](S(N)(=O)=O)CS1, C14H22N2O3S2 (gas phase, Å, at the energy minimum)

43
NC[C@]1(C[C@H](O)Cc2ccccc2)C[C@@H](S(N)(=O)=O)CS1
C 0.3041 -0.7649 -0.9831
H 1.1005 2.2154 2.7349
H 2.5481 0.6532 -2.8928
H -1.5468 2.6465 -4.1331
C -1.9267 0.5934 4.4830
O -0.0242 -2.2226 1.8770
C -0.7239 -1.8877 -1.1920
H -2.7717 0.1346 4.9777
H -0.9832 -1.9227 -2.2551
H -0.9407 -1.2777 4.1045
H 2.3499 -0.7748 -3.9284
S 1.9603 -1.3020 -1.6056
C -0.0838 0.4140 -1.8892
H -1.1676 0.5383 -1.9082
H -0.9752 -3.8864 -0.8506
C 0.4090 -0.2704 0.4649
C 1.3095 -0.4911 2.8055
H -1.5426 1.6325 -5.4739
N -0.2624 -3.1849 -0.6997
H 1.0717 0.5991 0.4510
H 1.6033 -1.2430 3.5389
C 0.4828 0.1450 -3.2750
C -0.7837 2.5574 3.7015
C 1.9447 -0.2339 -3.0784
C -1.8766 1.9764 4.3327
S 0.3718 1.5514 -4.3579
H 1.8403 -1.7185 1.1483
H -0.7313 3.6311 3.5850
C 0.2066 0.3696 3.3607
H 0.5560 -3.4683 -1.2262
H 2.1835 0.1285 2.5971
H 0.3604 1.3329 -1.5048
N -1.2529 1.7590 -4.5148
H -1.6267 -1.6177 -0.6396
C -0.8949 -0.2031 4.0013
C 0.9281 -1.2384 1.5258
H -0.1279 -2.7853 1.0877
C 0.2486 1.7565 3.2216
H -0.5785 0.0797 0.7821
O 0.8835 1.1493 -5.6296
H -0.0561 -0.6528 -3.7865
H -2.6795 2.5943 4.7096
O 0.8945 2.6878 -3.6665

Harmonic vibrations (cm^-1): 21, 31, 37, 49, 61, 78, 94, 112, 125, 151, 185, 203, 216, 222, 256, 267, 289, 309, 324, 350, 363, 379, 395, 412, 413, 450, 464, 476, 497, 506, 519, 564, 588, 614, 629, 648, 678, 712, 748, 767, 788, 805, 838, 848, 861, 876, 904, 910, 917, 928, 934, 941, 976, 988, 997, 1004, 1019, 1039, 1052, 1065, 1079, 1088, 1101, 1104, 1114, 1120, 1149, 1171, 1186, 1194, 1200, 1209, 1230, 1234, 1241, 1255, 1273, 1280, 1309, 1331, 1333, 1334, 1363, 1367, 1370, 1388, 1407, 1412, 1429, 1457, 1482, 1488, 1490, 1501, 1506, 1509, 1533, 1592, 1630, 1644, 1653, 2981, 3002, 3017, 3046, 3052, 3065, 3070, 3075, 3086, 3097, 3110, 3147, 3163, 3178, 3188, 3200, 3208, 3487, 3518, 3536, 3579, 3649
Zero-point energy: 945.7 kJ/mol
Entropy at 298.15 K (vibrations below 60 cm^-1 counted as 60): 628.8 J/(mol K)
Rotational constants (GHz): 0.428, 0.134, 0.116